Computed isomers of C6H8N4O (isolated molecules, 298.15 K, from a machine-learned potential, ±0.9 kJ/mol):

isomer	ΔH relative to the lowest isomer listed (kJ/mol)
CN(/C=N\O)c1cnccn1	12.1
CN(/C=N/O)c1cnccn1	0.0